# Conformers, calculated (gas phase, atoms numbered as in the SMILES, hydrogens last, ±0.004 eV)

## CN(C)C(NC(=O)c1ccccc1)N(C)C

conformer,shape,relative energy (eV)
1,C1-N2-C4-N5 69°; N2-C4-N5-C6 -109°; C4-N5-C6-O7 1°; N5-C6-C8-C9 156°; N2-C4-N14-C15 51°,0.000
2,C1-N2-C4-N5 63°; N2-C4-N5-C6 -135°; C4-N5-C6-O7 0°; N5-C6-C8-C9 -22°; N2-C4-N14-C15 170°,0.005
3,C1-N2-C4-N5 -20°; N2-C4-N5-C6 -74°; C4-N5-C6-O7 10°; N5-C6-C8-C9 -22°; N2-C4-N14-C15 71°,0.150

## C=C[C@H](O/C=C/[S@@](C)=O)C(=O)O

conformer,shape,relative energy (eV)
1,C1-C2-C3-O4 -133°; C2-C3-O4-C5 174°; C3-O4-C5-C6 -2°; C5-C6-S7-C8 -117°; C2-C3-C10-O11 -104°,0.000
2,C1-C2-C3-O4 3°; C2-C3-O4-C5 169°; C3-O4-C5-C6 -1°; C5-C6-S7-C8 -114°; C2-C3-C10-O11 104°,0.014
3,C1-C2-C3-O4 -1°; C2-C3-O4-C5 168°; C3-O4-C5-C6 3°; C5-C6-S7-C8 -118°; C2-C3-C10-O11 -87°,0.025
4,C1-C2-C3-O4 -117°; C2-C3-O4-C5 72°; C3-O4-C5-C6 -176°; C5-C6-S7-C8 -116°; C2-C3-C10-O11 -53°,0.101

## NC(=O)[C@H]1C(=O)NC(=O)[C@H]1CF

conformer,shape,relative energy (eV)
1,H13-N1-C2-O3 178°; N1-C2-C4-C5 21°; C8-C10-C11-F12 65°; hydrogen bond N1-H···O6 2.00 Å,0.000
2,H13-N1-C2-O3 179°; N1-C2-C4-C5 23°; C8-C10-C11-F12 -54°; hydrogen bond N1-H···O6 1.99 Å,0.168
3,H13-N1-C2-O3 161°; N1-C2-C4-C5 65°; C8-C10-C11-F12 -85°,0.190

## NC(=O)[C@H]1C(=O)NC(=O)[C@@H]1CF

conformer,shape,relative energy (eV)
1,H13-N1-C2-O3 6°; N1-C2-C4-C5 42°; C8-C10-C11-F12 -65°; hydrogen bond N1-H···O6 2.08 Å,0.000
2,H13-N1-C2-O3 9°; N1-C2-C4-C5 56°; C8-C10-C11-F12 -178°; hydrogen bond N1-H···O6 2.18 Å,0.115
3,H13-N1-C2-O3 7°; N1-C2-C4-C5 42°; C8-C10-C11-F12 70°; hydrogen bond N1-H···O6 2.06 Å,0.182